Computed bond dissociation enthalpies (gas phase, 298.15 K, some bonds left out, ±0.02 eV)

c1noc2c1CCCC2:

| bond | radicals formed | bond dissociation enthalpy (eV) |
| --- | --- | --- |
| C-H | [c]1noc2c1CCCC2 + [H] (hydrogen atom) | 5.034 |
| C-H | [CH]1CCc2cnoc2C1 + [H] (hydrogen atom) | 4.306 |
| C-H | [CH]1CCc2oncc2C1 + [H] (hydrogen atom) | 4.304 |
| C-H | [CH]1CCCc2oncc21 + [H] (hydrogen atom) | 3.883 |
| C-H | [CH]1CCCc2cnoc21 + [H] (hydrogen atom) | 3.760 |

C=Cc1cccc(C(N)=O)c1-c1ccccc1:

| bond | radicals formed | bond dissociation enthalpy (eV) |
| --- | --- | --- |
| C-C | [CH]=C (vinyl radical) + NC(=O)c1ccc[c]c1-c1ccccc1 | 4.991 |
| C-H | C=Cc1cc[c]c(C(N)=O)c1-c1ccccc1 + [H] (hydrogen atom) | 4.966 |
| C-H | C=Cc1cccc(C(N)=O)c1-c1[c]cccc1 + [H] (hydrogen atom) | 4.932 |
| C-H | C=Cc1cccc(C(N)=O)c1-c1cc[c]cc1 + [H] (hydrogen atom) | 4.899 |
| C-H | C=Cc1c[c]cc(C(N)=O)c1-c1ccccc1 + [H] (hydrogen atom) | 4.896 |
| C-C | C=Cc1[c]c(C(N)=O)ccc1 + [c]1ccccc1 (phenyl radical) | 4.896 |
| C-H | C=Cc1cccc(C(N)=O)c1-c1c[c]ccc1 + [H] (hydrogen atom) | 4.891 |
| C-H | C=Cc1[c]ccc(C(N)=O)c1-c1ccccc1 + [H] (hydrogen atom) | 4.872 |
| C-H | [CH]=Cc1cccc(C(N)=O)c1-c1ccccc1 + [H] (hydrogen atom) | 4.858 |
| N-H | C=Cc1cccc(C([NH])=O)c1-c1ccccc1 + [H] (hydrogen atom) | 4.802 |
| C-H | C=[C]c1cccc(C(N)=O)c1-c1ccccc1 + [H] (hydrogen atom) | 4.447 |
| C-C | C=Cc1ccc[c]c1-c1ccccc1 + N[C]=O | 4.299 |
| C-N | C=Cc1cccc([C]=O)c1-c1ccccc1 + [NH2] (amino radical) | 4.233 |

NC=COc1ccccc1:

| bond | radicals formed | bond dissociation enthalpy (eV) |
| --- | --- | --- |
| C-H | NC=COc1cc[c]cc1 + [H] (hydrogen atom) | 4.925 |
| C-H | NC=COc1[c]cccc1 + [H] (hydrogen atom) | 4.911 |
| C-H | NC=COc1c[c]ccc1 + [H] (hydrogen atom) | 4.873 |
| C-H | NC=[C]Oc1ccccc1 + [H] (hydrogen atom) | 4.833 |
| C-H | N[C]=COc1ccccc1 + [H] (hydrogen atom) | 4.737 |
| C-N | [NH2] (amino radical) + [CH]=COc1ccccc1 | 4.531 |
| N-H | [NH]C=COc1ccccc1 + [H] (hydrogen atom) | 3.707 |
| C-O | [CH]=CN + [O]c1ccccc1 (phenoxy radical) | 3.483 |
| C-O | NC=C[O] + [c]1ccccc1 (phenyl radical) | 2.809 |

Fc1cc2ccc(Cc3ccccc3)cc2o1:

| bond | radicals formed | bond dissociation enthalpy (eV) |
| --- | --- | --- |
| C-F | [F] (fluorine atom) + [c]1cc2ccc(Cc3ccccc3)cc2o1 | 5.688 |
| C-H | Fc1[c]c2ccc(Cc3ccccc3)cc2o1 + [H] (hydrogen atom) | 5.287 |
| C-H | Fc1cc2ccc(Cc3ccccc3)[c]c2o1 + [H] (hydrogen atom) | 4.995 |
| C-H | Fc1cc2[c]cc(Cc3ccccc3)cc2o1 + [H] (hydrogen atom) | 4.922 |
| C-H | Fc1cc2c[c]c(Cc3ccccc3)cc2o1 + [H] (hydrogen atom) | 4.906 |
| C-H | Fc1cc2ccc(Cc3cc[c]cc3)cc2o1 + [H] (hydrogen atom) | 4.893 |
| C-H | Fc1cc2ccc(Cc3[c]cccc3)cc2o1 + [H] (hydrogen atom) | 4.877 |
| C-H | Fc1cc2ccc(Cc3c[c]ccc3)cc2o1 + [H] (hydrogen atom) | 4.877 |
| C-C | Fc1cc2cc[c]cc2o1 + [CH2]c1ccccc1 (benzyl radical) | 3.946 |
| C-C | [CH2]c1ccc2cc(F)oc2c1 + [c]1ccccc1 (phenyl radical) | 3.894 |
| C-H | Fc1cc2ccc([CH]c3ccccc3)cc2o1 + [H] (hydrogen atom) | 3.569 |

CCC(CC1CC1)C(=O)NCCc1ccccc1:

| bond | radicals formed | bond dissociation enthalpy (eV) |
| --- | --- | --- |
| C-H | CCC(CC1CC1)C(=O)NCCc1cc[c]cc1 + [H] (hydrogen atom) | 4.894 |
| C-H | CCC(CC1CC1)C(=O)NCCc1c[c]ccc1 + [H] (hydrogen atom) | 4.878 |
| C-H | CCC(CC1CC1)C(=O)NCCc1[c]cccc1 + [H] (hydrogen atom) | 4.870 |
| C-H | CCC(CC1[CH]C1)C(=O)NCCc1ccccc1 + [H] (hydrogen atom) | 4.735 |
| N-H | CCC(CC1CC1)C(=O)[N]CCc1ccccc1 + [H] (hydrogen atom) | 4.713 |
| C-H | CCC(C[C]1CC1)C(=O)NCCc1ccccc1 + [H] (hydrogen atom) | 4.595 |
| C-C | [CH2]CNC(=O)C(CC)CC1CC1 + [c]1ccccc1 (phenyl radical) | 4.510 |
| C-H | [CH2]CC(CC1CC1)C(=O)NCCc1ccccc1 + [H] (hydrogen atom) | 4.397 |
| C-N | CCC([C]=O)CC1CC1 + [NH]CCc1ccccc1 | 4.301 |
| C-C | [CH2]C(CC)C(=O)NCCc1ccccc1 + [CH]1CC1 | 4.300 |
| C-N | CCC(CC1CC1)C([NH])=O + [CH2]Cc1ccccc1 | 4.297 |
| C-H | C[CH]C(CC1CC1)C(=O)NCCc1ccccc1 + [H] (hydrogen atom) | 4.269 |
| C-H | CCC([CH]C1CC1)C(=O)NCCc1ccccc1 + [H] (hydrogen atom) | 4.168 |
| C-H | CCC(CC1CC1)C(=O)N[CH]Cc1ccccc1 + [H] (hydrogen atom) | 4.108 |
| C-H | CC[C](CC1CC1)C(=O)NCCc1ccccc1 + [H] (hydrogen atom) | 4.002 |
| C-C | [CH3] (methyl radical) + [CH2]C(CC1CC1)C(=O)NCCc1ccccc1 | 3.889 |
| C-H | CCC(CC1CC1)C(=O)NC[CH]c1ccccc1 + [H] (hydrogen atom) | 3.886 |
| C-C | CC[CH]CC1CC1 + O=[C]NCCc1ccccc1 | 3.837 |
| C-C | [CH2]C (ethyl radical) + O=C([CH]CC1CC1)NCCc1ccccc1 | 3.582 |
| C-C | CC[CH]C(=O)NCCc1ccccc1 + [CH2]C1CC1 | 3.529 |
| C-C | [CH2]NC(=O)C(CC)CC1CC1 + [CH2]c1ccccc1 (benzyl radical) | 3.124 |

C=CCCC(=O)C(=O)O:

| bond | radicals formed | bond dissociation enthalpy (eV) |
| --- | --- | --- |
| C-H | [CH]=CCCC(=O)C(=O)O + [H] (hydrogen atom) | 4.803 |
| C-H | C=[C]CCC(=O)C(=O)O + [H] (hydrogen atom) | 4.688 |
| C-O | C=CCCC(=O)[C]=O + [OH] (hydroxyl radical) | 4.674 |
| C-C | [CH]=C (vinyl radical) + [CH2]CC(=O)C(=O)O | 4.341 |
| C-H | C=CC[CH]C(=O)C(=O)O + [H] (hydrogen atom) | 3.897 |
| C-C | [CH2]CC=C + O=[C]C(=O)O | 3.830 |
| C-H | C=C[CH]CC(=O)C(=O)O + [H] (hydrogen atom) | 3.701 |
| C-C | C=CCC[C]=O + O=[C]O | 3.510 |
| C-C | [CH2]C=C (allyl radical) + [CH2]C(=O)C(=O)O | 2.941 |

CN1CCC(C(C)(C)C)CC1=O:

| bond | radicals formed | bond dissociation enthalpy (eV) |
| --- | --- | --- |
| C-H | [CH2]C(C)(C)C1CCN(C)C(=O)C1 + [H] (hydrogen atom) | 4.407 |
| C-H | CN1C[CH]C(C(C)(C)C)CC1=O + [H] (hydrogen atom) | 4.298 |
| C-H | CN1CC[C](C(C)(C)C)CC1=O + [H] (hydrogen atom) | 4.207 |
| C-H | CN1CCC(C(C)(C)C)[CH]C1=O + [H] (hydrogen atom) | 4.051 |
| C-H | [CH2]N1CCC(C(C)(C)C)CC1=O + [H] (hydrogen atom) | 4.050 |
| C-N | [CH3] (methyl radical) + CC(C)(C)C1CC[N]C(=O)C1 | 3.988 |
| C-H | CN1[CH]CC(C(C)(C)C)CC1=O + [H] (hydrogen atom) | 3.947 |
| C-C | C[C](C)C1CCN(C)C(=O)C1 + [CH3] (methyl radical) | 3.727 |
| C-C | CN1CC[CH]CC1=O + C[C](C)C (tert-butyl radical) | 3.644 |

Nc1nc(=O)[nH]cc1C1CCC1:

| bond | radicals formed | bond dissociation enthalpy (eV) |
| --- | --- | --- |
| C-H | Nc1nc(=O)[nH][c]c1C1CCC1 + [H] (hydrogen atom) | 4.855 |
| C-C | Nc1[c]c[nH]c(=O)n1 + [CH]1CCC1 | 4.671 |
| C-N | [NH2] (amino radical) + O=c1n[c]c(C2CCC2)c[nH]1 | 4.597 |
| N-H | [NH]c1nc(=O)[nH]cc1C1CCC1 + [H] (hydrogen atom) | 4.570 |
| C-H | Nc1nc(=O)[nH]cc1C1C[CH]C1 + [H] (hydrogen atom) | 4.366 |
| C-H | Nc1nc(=O)[nH]cc1C1[CH]CC1 + [H] (hydrogen atom) | 4.347 |
| N-H | NC1=NC(=O)[N]C=C1C1CCC1 + [H] (hydrogen atom) | 4.337 |
| C-H | Nc1nc(=O)[nH]cc1[C]1CCC1 + [H] (hydrogen atom) | 3.780 |